**Computed conformers (isolated molecules, atoms numbered as in the SMILES, hydrogens last, machine-learned potential, ±0.004 eV)**

CC(=O)[C@@H](C#N)C(=O)Nc1c(NN)ncc(Cl)c1Br:

conformer: shape, relative energy (eV)
- 1: C1-C2-C4-C5 -19°; C2-C4-C7-O8 -124°; C4-C7-N9-C10 -176°; C7-N9-C10-C11 -58°; C10-C11-N12-N13 177°; hydrogen bond N9-H···O3 2.11 Å; hydrogen bond N12-H···O8 1.97 Å, 0.000
- 2: C1-C2-C4-C5 152°; C2-C4-C7-O8 71°; C4-C7-N9-C10 171°; C7-N9-C10-C11 57°; C10-C11-N12-N13 -177°; hydrogen bond N12-H···O8 1.95 Å, 0.009
- 3: C1-C2-C4-C5 -67°; C2-C4-C7-O8 64°; C4-C7-N9-C10 -179°; C7-N9-C10-C11 -55°; C10-C11-N12-N13 179°; hydrogen bond N12-H···O8 1.91 Å, 0.014
- 4: C1-C2-C4-C5 91°; C2-C4-C7-O8 150°; C4-C7-N9-C10 -172°; C7-N9-C10-C11 -55°; C10-C11-N12-N13 177°; hydrogen bond N9-H···O3 1.93 Å; hydrogen bond N12-H···O8 1.93 Å, 0.062

FC(F)[C@@H]1CCCS1:

- 1: F1-C2-C4-C5 -61°, 0.000
- 2: F1-C2-C4-C5 -63°, 0.007
- 3: F1-C2-C4-C5 54°, 0.037

CCc1ccc2nc(C=O)[nH]c2c1:

- 1: C1-C2-C3-C4 -77°; N7-C8-C9-O10 -180°, 0.000
- 2: C1-C2-C3-C4 79°; N7-C8-C9-O10 -1°, 0.300

CCO[C@@]12CCC[C@@H](C#Cc3nnns3)[C@@]1(F)[C@@H]2CC:

- 1: C1-C2-O3-C4 176°; C2-O3-C4-C5 96°; C16-C18-C19-C20 79°, 0.000
- 2: C1-C2-O3-C4 179°; C2-O3-C4-C5 96°; C16-C18-C19-C20 -155°, 0.005
- 3: C1-C2-O3-C4 179°; C2-O3-C4-C5 95°; C16-C18-C19-C20 -157°, 0.023
- 4: C1-C2-O3-C4 -178°; C2-O3-C4-C5 96°; C16-C18-C19-C20 -156°, 0.029
- 5: C1-C2-O3-C4 -67°; C2-O3-C4-C5 107°; C16-C18-C19-C20 -158°, 0.090